# Reaction thermochemistry (computed, gas phase, 298.15 K, from a machine-learned potential, ±0.6 kcal/mol)

reaction                                       type                                                 reaction enthalpy (kcal/mol)  Gibbs energy of reaction (kcal/mol)
CSCC(C)(C)C#N + O = CSCC(C)(C)C(N)=O           addition of water to the C≡N bond                    -17.2                         -5.6
CSCC(C)(C)C#N + ClCl = CSCC(C)(C#N)CCl + Cl    chlorination of a saturated carbon                   -27.9                         -27.4
CSCC(C)(C)C#N + C = CC(C)C#N + CCSC            exchange of groups with methane                      3.8                           0.9
CSCC(C)(C)C#N + ClCl = CSC(Cl)C(C)(C)C#N + Cl  chlorination of a saturated carbon                   -27.8                         -27.3
CSCC(C)(C)C#N + OO = CS(=O)CC(C)(C)C#N + O     oxidation of the sulfur atom with hydrogen peroxide  -51.2                         -49.7
COC1CSC(NN)C1 + OO = COC1CC(NN)S(=O)C1 + O     oxidation of the sulfur atom with hydrogen peroxide  -51.6                         -50.5
COC1CSC(NN)C1 + ClCl = COC1(Cl)CSC(NN)C1 + Cl  chlorination of a saturated carbon                   -33.3                         -32.3
COC1CSC(NN)C1 + ClCl = COC1CC(NN)SC1Cl + Cl    chlorination of a saturated carbon                   -29.4                         -28.9